**Electron affinities of radicals, computed (isolated molecules, 298.15 K, ±0.5 kcal/mol)**

radical: anion, electron affinity (kcal/mol)
- CC([NH])Cc1ccccc1: CC([NH-])Cc1ccccc1, 23.9
- CC([NH])N(C)C: CC([NH-])N(C)C, 24.8